**Conformers (computed, isolated molecules, atoms numbered as in the SMILES, hydrogens last, from a machine-learned potential, ±0.1 kcal/mol)**

O=C[SiH2]OCOc1ccccc1

conformer: shape, ΔE (kcal/mol)
- 1: O1-C2-Si3-O4 -179°; C2-Si3-O4-C5 -75°; Si3-O4-C5-O6 53°; O4-C5-O6-C7 76°; C5-O6-C7-C8 170°, 0.00
- 2: O1-C2-Si3-O4 -176°; C2-Si3-O4-C5 72°; Si3-O4-C5-O6 -40°; O4-C5-O6-C7 175°; C5-O6-C7-C8 7°, 2.06
- 3: O1-C2-Si3-O4 -179°; C2-Si3-O4-C5 -74°; Si3-O4-C5-O6 43°; O4-C5-O6-C7 -176°; C5-O6-C7-C8 -6°, 2.07

C=C[C@@H](N/C=C/CC#N)[C@@H]1CO1

- 1: C1-C2-C3-N4 140°; C2-C3-N4-C5 -77°; C3-N4-C5-C6 15°; C5-C6-C7-C8 122°; C2-C3-C10-C11 -82°; hydrogen bond N4-H···O12 2.16 Å, 0.00
- 2: C1-C2-C3-N4 -6°; C2-C3-N4-C5 -80°; C3-N4-C5-C6 18°; C5-C6-C7-C8 -117°; C2-C3-C10-C11 -84°; hydrogen bond N4-H···O12 2.14 Å, 0.27
- 3: C1-C2-C3-N4 128°; C2-C3-N4-C5 -63°; C3-N4-C5-C6 -148°; C5-C6-C7-C8 115°; C2-C3-C10-C11 -86°, 0.79
- 4: C1-C2-C3-N4 -120°; C2-C3-N4-C5 49°; C3-N4-C5-C6 154°; C5-C6-C7-C8 7°; C2-C3-C10-C11 -99°, 1.89
- 5: C1-C2-C3-N4 121°; C2-C3-N4-C5 -165°; C3-N4-C5-C6 16°; C5-C6-C7-C8 121°; C2-C3-C10-C11 25°, 2.40

C=C[C@@H](N/C=C/CC#N)[C@H]1CO1

- 1: C1-C2-C3-N4 123°; C2-C3-N4-C5 -69°; C3-N4-C5-C6 -13°; C5-C6-C7-C8 116°; C2-C3-C10-C11 -155°, 0.00
- 2: C1-C2-C3-N4 115°; C2-C3-N4-C5 -65°; C3-N4-C5-C6 149°; C5-C6-C7-C8 5°; C2-C3-C10-C11 -152°, 0.28
- 3: C1-C2-C3-N4 140°; C2-C3-N4-C5 -76°; C3-N4-C5-C6 15°; C5-C6-C7-C8 123°; C2-C3-C10-C11 105°, 0.57
- 4: C1-C2-C3-N4 118°; C2-C3-N4-C5 -63°; C3-N4-C5-C6 148°; C5-C6-C7-C8 121°; C2-C3-C10-C11 -153°, 1.02
- 5: C1-C2-C3-N4 117°; C2-C3-N4-C5 -65°; C3-N4-C5-C6 150°; C5-C6-C7-C8 -114°; C2-C3-C10-C11 -152°, 1.03

C=C[C@@H](N/C=C\CC#N)[C@@H]1CO1

- 1: C1-C2-C3-N4 129°; C2-C3-N4-C5 -58°; C3-N4-C5-C6 -164°; C5-C6-C7-C8 -57°; C2-C3-C10-C11 -87°, 0.00
- 2: C1-C2-C3-N4 129°; C2-C3-N4-C5 -59°; C3-N4-C5-C6 -159°; C5-C6-C7-C8 68°; C2-C3-C10-C11 -85°, 0.48
- 3: C1-C2-C3-N4 128°; C2-C3-N4-C5 -168°; C3-N4-C5-C6 -166°; C5-C6-C7-C8 51°; C2-C3-C10-C11 -98°, 0.70
- 4: C1-C2-C3-N4 128°; C2-C3-N4-C5 -65°; C3-N4-C5-C6 -147°; C5-C6-C7-C8 138°; C2-C3-C10-C11 -85°, 0.82
- 5: C1-C2-C3-N4 115°; C2-C3-N4-C5 -63°; C3-N4-C5-C6 151°; C5-C6-C7-C8 -131°; C2-C3-C10-C11 17°, 1.99

CC(C)(C)N([C@@H]1O[C@@](Br)(NO)[C@@H](NN)CS1)C(F)(F)F

- 1: C1-C2-N5-C6 29°; C2-N5-C6-O7 47°; O7-C8-N10-O11 -166°; C8-N10-O11-H32 -77°; C8-C12-N13-N14 -168°; N5 on C6 equatorial; Br9 on C8 equatorial; N10 on C8 axial; N13 on C12 equatorial, 0.00
- 2: C1-C2-N5-C6 -65°; C2-N5-C6-O7 -101°; O7-C8-N10-O11 -168°; C8-N10-O11-H32 -88°; C8-C12-N13-N14 -59°, 1.07
- 3: C1-C2-N5-C6 147°; C2-N5-C6-O7 45°; O7-C8-N10-O11 -164°; C8-N10-O11-H32 -80°; C8-C12-N13-N14 83°; N5 on C6 equatorial; Br9 on C8 equatorial; N10 on C8 axial; N13 on C12 equatorial, 3.62
- 4: C1-C2-N5-C6 57°; C2-N5-C6-O7 -102°; O7-C8-N10-O11 -173°; C8-N10-O11-H32 -76°; C8-C12-N13-N14 74°, 5.04
- 5: C1-C2-N5-C6 30°; C2-N5-C6-O7 47°; O7-C8-N10-O11 65°; C8-N10-O11-H32 -120°; C8-C12-N13-N14 -174°; N5 on C6 equatorial; Br9 on C8 equatorial; N10 on C8 axial; N13 on C12 equatorial, 5.70

CC(C)(C)N([C@@H]1O[C@@](Br)(NO)[C@H](NN)CS1)C(F)(F)F

- 1: C1-C2-N5-C6 -179°; C2-N5-C6-O7 -102°; O7-C8-N10-O11 -58°; C8-N10-O11-H32 -47°; C8-C12-N13-N14 -175°; N5 on C6 equatorial; Br9 on C8 equatorial; N10 on C8 axial; N13 on C12 axial, 0.00
- 2: C1-C2-N5-C6 -66°; C2-N5-C6-O7 -102°; O7-C8-N10-O11 -67°; C8-N10-O11-H32 98°; C8-C12-N13-N14 170°, 2.48
- 3: C1-C2-N5-C6 145°; C2-N5-C6-O7 45°; O7-C8-N10-O11 69°; C8-N10-O11-H32 -109°; C8-C12-N13-N14 167°, 4.15
- 4: C1-C2-N5-C6 27°; C2-N5-C6-O7 45°; O7-C8-N10-O11 -166°; C8-N10-O11-H32 -46°; C8-C12-N13-N14 172°, 4.70
- 5: C1-C2-N5-C6 55°; C2-N5-C6-O7 -100°; O7-C8-N10-O11 54°; C8-N10-O11-H32 -54°; C8-C12-N13-N14 -73°, 5.22